Acidities, computed (isolated molecules, 298.15 K, from a machine-learned potential, ±0.5 kcal/mol)

CC(=O)COc1cccc(Cl)c1

| ion formed | atom | deprotonation enthalpy (kcal/mol) |
| --- | --- | --- |
| CC(=O)[CH-]Oc1cccc(Cl)c1 | C | 354.0 |
| [CH2-]C(=O)COc1cccc(Cl)c1 | C | 356.2 |

C=CC=CC=CCC#N

| ion formed | atom | deprotonation enthalpy (kcal/mol) |
| --- | --- | --- |
| C=CC=CC=C[CH-]C#N | C | 341.5 |

CSc1cccc(N)c1C(C)C

| ion formed | atom | deprotonation enthalpy (kcal/mol) |
| --- | --- | --- |
| CSc1cccc([NH-])c1C(C)C | N | 358.9 |